## Geometry, computed (isolated molecules, Å, at the energy minimum)

33
C10H20N2O
C -0.559 1.370 0.382
H -0.363 -1.261 -2.803
N 0.663 1.151 0.945
H 2.525 0.307 0.732
C 1.412 3.320 1.558
H 1.722 -1.657 -0.612
C 0.272 1.905 3.171
C -0.731 -1.799 -1.921
H -0.666 -1.531 0.200
N 1.138 1.957 1.999
H -0.417 -3.767 -2.759
H -0.394 -3.725 -0.999
H 0.123 0.863 3.450
C 1.489 -0.027 0.721
C -2.245 -1.947 -2.048
H -2.495 -2.583 -2.897
C -0.092 -3.184 -1.898
H 0.792 2.404 3.987
H -0.696 2.381 3.009
H 2.079 3.280 0.698
H 1.363 -0.718 1.561
O -1.255 2.327 0.686
H 0.508 3.870 1.293
H -2.745 -0.992 -2.191
H 1.478 -0.114 -1.425
C -0.343 -0.972 -0.689
H -2.656 -2.414 -1.150
C 1.155 -0.728 -0.579
C -1.024 0.392 -0.681
H -2.100 0.318 -0.545
H 0.996 -3.145 -1.920
H -0.862 0.886 -1.644
H 1.927 3.833 2.369

Structure: CC(C)[C@H]1CCN(N(C)C)C(=O)C1

26
C8H15NO2
H -1.324 -1.608 0.546
H -2.882 0.751 0.034
C -1.094 0.571 -1.172
C 1.280 0.488 -0.287
O 3.335 0.463 0.982
H 0.060 2.311 -1.827
C -0.946 2.054 -1.501
H 0.597 -2.755 1.691
H -2.754 -0.804 -0.792
N 1.889 -1.193 1.363
H 0.120 -1.236 2.456
H -0.781 -0.008 -2.048
C -0.295 -1.326 0.332
H -0.503 0.729 0.879
H -1.632 2.336 -2.299
H 3.453 -0.909 2.293
H -3.189 0.636 -1.696
C 0.542 -1.677 1.548
H 1.460 1.559 -0.328
C -0.188 0.159 -0.004
C -2.561 0.262 -0.889
H -1.185 2.663 -0.627
C 2.245 -0.051 0.737
O 2.746 -1.578 2.393
H 0.038 -1.916 -0.526
H 1.569 0.076 -1.259

Structure: CC(C)[C@H]1CCN(O)C(=O)C1